Geometry and vibrations (computed, isolated molecules, Å, at the energy minimum):

O=[N+]([O-])[C@H]1C=CCC[C@H]1OC(F)(F)F, C7H8F3NO3

22
C7H8F3NO3
N 1.0787 1.1697 -1.4292
O -1.3415 1.2431 -0.2083
H 1.5432 -0.7847 2.6368
H -1.2148 -0.8068 0.0910
C 1.5187 -1.1248 -0.6250
C 0.0753 0.2431 1.4403
F -3.1221 2.1757 -0.9883
O 1.8003 1.7222 -0.6155
C -2.5559 1.0172 -0.7259
H 2.4680 -2.2327 0.8589
C 0.4554 -0.1561 -1.0348
F -2.5086 0.2974 -1.8544
H 0.2222 -1.8033 2.1288
H -0.7106 0.4169 2.1733
O 0.8081 1.5935 -2.5397
H -0.0498 -0.4711 -1.9433
C -0.5622 0.0683 0.0809
F -3.3468 0.3406 0.1179
H 2.1399 -1.5266 -1.4137
C 0.8854 -0.9997 1.7946
C 1.6990 -1.5021 0.6411
H 0.7184 1.1202 1.4144

Frequencies (harmonic, cm-1): 31, 42, 56, 83, 108, 167, 216, 248, 293, 322, 387, 420, 440, 482, 494, 571, 624, 632, 658, 684, 751, 766, 795, 859, 886, 904, 932, 994, 1000, 1012, 1077, 1087, 1101, 1145, 1175, 1192, 1240, 1270, 1280, 1315, 1328, 1350, 1361, 1378, 1384, 1399, 1430, 1435, 1483, 1504, 1621, 1706, 3026, 3067, 3077, 3086, 3131, 3135, 3169, 3193
Zero-point energy: 100.1 kcal/mol
Entropy at 298.15 K (vibrations below 60 cm^-1 counted as 60): 465.6 J/(mol K)
Rotational constants (GHz): 1.046, 0.548, 0.436

OCCC1COOC1, C5H10O3

18
C5H10O3
H -2.2853 -0.5589 -1.7435
C 0.5171 -0.0602 1.9925
H -0.1630 -0.8015 2.4097
H 1.8046 0.9612 -0.7930
H 1.5430 -0.7977 -0.6737
C 0.1587 0.3528 0.5549
C -0.9770 -0.4658 -0.0458
H -0.6588 -1.5050 -0.1564
H -0.1137 1.4094 0.5399
H -1.8295 -0.4586 0.6373
H -0.6794 0.3611 -3.1420
H 0.5827 0.8044 2.6547
O 1.7843 -0.6981 1.9054
O 2.4656 0.1335 0.9249
H -1.8304 1.0828 -1.2570
C -1.4612 0.0594 -1.3790
O -0.3737 0.0328 -2.2956
C 1.5160 0.1484 -0.1333

Frequencies (harmonic, cm-1): 73, 86, 138, 232, 278, 295, 361, 404, 486, 651, 722, 830, 835, 867, 949, 962, 993, 1006, 1032, 1069, 1104, 1124, 1176, 1212, 1242, 1249, 1268, 1299, 1321, 1346, 1351, 1389, 1415, 1459, 1480, 1498, 1507, 1528, 3003, 3032, 3041, 3051, 3060, 3065, 3086, 3112, 3151, 3858
Zero-point energy: 96.8 kcal/mol
Entropy at 298.15 K (vibrations below 60 cm^-1 counted as 60): 372.8 J/(mol K)
Rotational constants (GHz): 4.389, 1.287, 1.073

CCc1cc(C(C)C)ccn1, C10H15N

26
C10H15N
C -0.8185 -1.7961 0.7948
H 2.3096 3.0089 0.2004
C 0.0314 -3.0521 0.9773
H -1.0239 -1.3758 1.7822
H -2.7720 -1.2517 0.0100
C 0.3190 -0.9525 -1.3099
N 1.3065 1.2367 -1.4338
H 0.9726 -2.8239 1.4756
H -0.0318 0.6993 1.6006
C 0.3837 3.8850 -0.1945
H 1.3164 -0.0881 -3.0017
C -0.0754 -0.7437 0.0105
H -1.9958 -2.5828 -0.8479
H 1.1381 2.7660 1.4938
C 1.2621 2.7927 0.4107
H 0.6596 4.8657 0.1899
H -0.5052 -3.7900 1.5735
H 0.1074 -1.8830 -1.8189
C 0.9340 1.4451 -0.1656
H -0.6662 3.7093 0.0392
C 0.2477 0.4842 0.5766
C -2.1532 -2.1390 0.1356
H 0.2623 -3.5042 0.0123
H 0.4941 3.8929 -1.2772
H -2.7008 -2.8590 0.7434
C 0.9984 0.0563 -1.9768

Frequencies (harmonic, cm-1): 28, 37, 123, 137, 180, 232, 233, 264, 278, 300, 318, 379, 464, 480, 555, 583, 668, 747, 772, 796, 851, 855, 902, 934, 937, 976, 989, 1000, 1017, 1072, 1076, 1095, 1139, 1140, 1176, 1211, 1259, 1283, 1289, 1330, 1352, 1358, 1371, 1403, 1407, 1422, 1456, 1490, 1493, 1497, 1504, 1510, 1510, 1518, 1522, 1608, 1651, 3034, 3035, 3038, 3040, 3050, 3095, 3108, 3113, 3117, 3118, 3120, 3130, 3166, 3170, 3192
Zero-point energy: 144.0 kcal/mol
Entropy at 298.15 K (vibrations below 60 cm^-1 counted as 60): 437.3 J/(mol K)
Rotational constants (GHz): 2.229, 0.615, 0.559

COC(=O)/C=C/Cl, C4H5ClO2

12
C4H5ClO2
H 1.1571 -2.0912 -1.1539
O 0.0074 -0.3632 -1.1632
Cl -0.4087 3.3628 2.1351
H 0.1650 -1.7626 -2.6025
C -0.1774 1.3092 0.4316
H -0.3070 1.9840 -0.4002
C -0.1893 1.7218 1.6967
H -0.0587 1.0405 2.5236
C 0.1973 -1.7373 -1.5199
H -0.5940 -2.3486 -1.0952
C 0.0241 -0.1289 0.1576
O 0.1841 -0.9865 0.9904

Frequencies (harmonic, cm-1): 78, 134, 147, 169, 234, 312, 317, 448, 721, 723, 859, 864, 957, 970, 1049, 1186, 1192, 1225, 1286, 1340, 1479, 1497, 1508, 1665, 1781, 3068, 3151, 3184, 3224, 3226
Zero-point energy: 54.3 kcal/mol
Entropy at 298.15 K (vibrations below 60 cm^-1 counted as 60): 365.5 J/(mol K)
Rotational constants (GHz): 9.474, 0.826, 0.764